**Conformers, calculated (gas phase, atoms numbered as in the SMILES, hydrogens last, ±0.004 eV)**

CC(=O)c1ccnn1[P@@](C)CNS(=O)(=O)c1ccccn1:

conformer	shape	relative energy (eV)
1	C1-C2-C4-C5 19°; N7-N8-P9-C10 -11°; N8-P9-C11-N12 -51°; P9-C11-N12-S13 159°; C11-N12-S13-O14 51°	0.000
2	C1-C2-C4-C5 -15°; N7-N8-P9-C10 -95°; N8-P9-C11-N12 -60°; P9-C11-N12-S13 -151°; C11-N12-S13-O14 -19°; hydrogen bond N12-H···N7 2.14 Å	0.034
3	C1-C2-C4-C5 -6°; N7-N8-P9-C10 12°; N8-P9-C11-N12 -43°; P9-C11-N12-S13 133°; C11-N12-S13-O14 -51°	0.058
4	C1-C2-C4-C5 22°; N7-N8-P9-C10 -18°; N8-P9-C11-N12 -55°; P9-C11-N12-S13 -172°; C11-N12-S13-O14 171°	0.099
5	C1-C2-C4-C5 154°; N7-N8-P9-C10 -34°; N8-P9-C11-N12 -49°; P9-C11-N12-S13 156°; C11-N12-S13-O14 -173°; hydrogen bond N12-H···N7 2.04 Å	0.107

CC#C[C@@H]1CC[C@H](N(C)C)C1=O:

conformer	shape	relative energy (eV)
1	C6-C7-N8-C9 -75°	0.000
2	C6-C7-N8-C9 178°	0.044
3	C6-C7-N8-C9 65°	0.050
4	C6-C7-N8-C9 -65°	0.068
5	C6-C7-N8-C9 -56°	0.112

CC(=O)NCC=C=CCF:

conformer	shape	relative energy (eV)
1	C1-C2-N4-C5 -175°; C2-N4-C5-C6 77°; N4-C5-C6-C7 117°; C7-C8-C9-F10 -118°	0.000
2	C1-C2-N4-C5 -174°; C2-N4-C5-C6 79°; N4-C5-C6-C7 120°; C7-C8-C9-F10 121°	0.010
3	C1-C2-N4-C5 -177°; C2-N4-C5-C6 81°; N4-C5-C6-C7 121°; C7-C8-C9-F10 -119°	0.016
4	C1-C2-N4-C5 13°; C2-N4-C5-C6 87°; N4-C5-C6-C7 120°; C7-C8-C9-F10 117°	0.140
5	C1-C2-N4-C5 14°; C2-N4-C5-C6 90°; N4-C5-C6-C7 122°; C7-C8-C9-F10 -2°	0.180

C[C@@]1(NS(=O)(=O)[C@@H]2[C@@H]3CCN[C@@H]32)CCCCS1:

conformer	shape	relative energy (eV)
1	C1-C2-N3-S4 63°; C2-N3-S4-O5 -148°; N3-S4-C7-C8 143°; C1 on C2 equatorial; N3 on C2 axial	0.000
2	C1-C2-N3-S4 64°; C2-N3-S4-O5 -15°; N3-S4-C7-C8 135°; C1 on C2 equatorial; N3 on C2 axial	0.001
3	C1-C2-N3-S4 49°; C2-N3-S4-O5 24°; N3-S4-C7-C8 -57°; C1 on C2 axial; N3 on C2 equatorial	0.080
4	C1-C2-N3-S4 159°; C2-N3-S4-O5 179°; N3-S4-C7-C8 166°; C1 on C2 axial; N3 on C2 equatorial; hydrogen bond N11-H···O5 2.24 Å	0.091
5	C1-C2-N3-S4 74°; C2-N3-S4-O5 -162°; N3-S4-C7-C8 113°; C1 on C2 axial; N3 on C2 equatorial; hydrogen bond N3-H···N11 2.16 Å	0.106

O=C[C@@H]1N[C@@H](SCc2ccc(CO)nc2)[C@@H]2CNCC[C@@H]21:

conformer	shape	relative energy (eV)
1	O1-C2-C3-N4 -148°; N4-C5-S6-C7 65°; C5-S6-C7-C8 -69°; S6-C7-C8-C9 129°; C10-C11-C12-O13 174°; C5 on C16 axial; C3 on C21 equatorial; hydrogen bond O13-H···N14 1.99 Å	0.000
2	O1-C2-C3-N4 -11°; N4-C5-S6-C7 -80°; C5-S6-C7-C8 58°; S6-C7-C8-C9 66°; C10-C11-C12-O13 7°; C5 on C16 axial; C3 on C21 equatorial	0.053
3	O1-C2-C3-N4 -152°; N4-C5-S6-C7 -79°; C5-S6-C7-C8 64°; S6-C7-C8-C9 62°; C10-C11-C12-O13 -176°; hydrogen bond O13-H···N14 1.99 Å	0.081
4	O1-C2-C3-N4 -151°; N4-C5-S6-C7 -149°; C5-S6-C7-C8 52°; S6-C7-C8-C9 63°; C10-C11-C12-O13 -1°; C5 on C16 axial; C3 on C21 equatorial	0.097
5	O1-C2-C3-N4 -156°; N4-C5-S6-C7 -177°; C5-S6-C7-C8 178°; S6-C7-C8-C9 81°; C10-C11-C12-O13 178°; C5 on C16 axial; C3 on C21 equatorial; hydrogen bond O13-H···N14 1.98 Å	0.119

O=C[C@@H]1N[C@@H](SCc2ccc(CO)nc2)[C@@H]2CNCC[C@H]21:

conformer	shape	relative energy (eV)
1	O1-C2-C3-N4 5°; N4-C5-S6-C7 43°; C5-S6-C7-C8 57°; S6-C7-C8-C9 -116°; C10-C11-C12-O13 147°; C5 on C16 equatorial; C3 on C21 equatorial; hydrogen bond N4-H···O1 2.25 Å; hydrogen bond O13-H···N14 2.14 Å	0.000
2	O1-C2-C3-N4 6°; N4-C5-S6-C7 40°; C5-S6-C7-C8 60°; S6-C7-C8-C9 62°; C10-C11-C12-O13 -11°; C5 on C16 equatorial; C3 on C21 equatorial; hydrogen bond N4-H···O1 2.25 Å	0.062
3	O1-C2-C3-N4 139°; N4-C5-S6-C7 -75°; C5-S6-C7-C8 71°; S6-C7-C8-C9 67°; C10-C11-C12-O13 -179°; C5 on C16 equatorial; C3 on C21 equatorial; hydrogen bond O13-H···N14 1.98 Å	0.128
4	O1-C2-C3-N4 133°; N4-C5-S6-C7 76°; C5-S6-C7-C8 -63°; S6-C7-C8-C9 -59°; C10-C11-C12-O13 177°; C5 on C16 equatorial; C3 on C21 equatorial; hydrogen bond O13-H···N14 1.99 Å	0.161
5	O1-C2-C3-N4 6°; N4-C5-S6-C7 -63°; C5-S6-C7-C8 -60°; S6-C7-C8-C9 -80°; C10-C11-C12-O13 179°; C5 on C16 equatorial; C3 on C21 equatorial; hydrogen bond O13-H···N14 1.97 Å	0.168